## Electron affinities of radicals, computed (isolated molecules, 298.15 K, from a machine-learned potential, ±0.6 kcal/mol)

radical: anion | electron affinity (kcal/mol)
- COc1cccc(C(=O)[CH]C#N)c1: COc1cccc(C(=O)[CH-]C#N)c1 | 70.0